**Reaction energies (calculated, isolated molecules, 298.15 K, ±1.8 to 4 kJ/mol)**

| reaction | type | reaction enthalpy (kJ/mol) |
| --- | --- | --- |
| C=CCSCF + chlorine, ClCl → C=CCSC(F)Cl + hydrogen chloride, Cl | chlorination of a saturated carbon | -116 |
| C=CCSCF + chlorine, ClCl → C=CC(Cl)SCF + hydrogen chloride, Cl | chlorination of a saturated carbon | -112 |
| C=CCSCF + water, O → OCCCSCF | addition of water to the C=C bond | -34 |
| C=CCSCF + hydrogen bromide, Br → CC(Br)CSCF | addition of hydrogen bromide to the C=C bond | -73 |
| C=CCSCO + chlorine, ClCl → C=CCSC(O)Cl + hydrogen chloride, Cl | chlorination of a saturated carbon | -125 |
| C=CCSCO + bromine, BrBr → OCSCC(Br)CBr | addition of bromine to the C=C bond | -116 |
| C=CCSCO + hydrogen, [H][H] → CCCSCO | hydrogenation of the C=C bond | -121 |
| C=CCSCO + hydrogen chloride, Cl → CC(Cl)CSCO | addition of hydrogen chloride to the C=C bond | -68 |
| C=CCSCS + hydrogen peroxide, OO → C=CCS(=O)CS + water, O | oxidation of the sulfur atom with hydrogen peroxide | -215 |
| C=CCSCS + methane, C → ethylene, C=C + CCSCS | exchange of groups with methane | 27 |
| C=CCSCS + hydrogen, [H][H] → CCCSCS | hydrogenation of the C=C bond | -120 |
| C=CCSCS + hydrogen chloride, Cl → CC(Cl)CSCS | addition of hydrogen chloride to the C=C bond | -66 |
| C=CCSCc1ccccc1 + hydrogen bromide, Br → BrCCCSCc1ccccc1 | addition of hydrogen bromide to the C=C bond | -68 |
| C=CCSCc1ccccc1 + hydrogen bromide, Br → CC(Br)CSCc1ccccc1 | addition of hydrogen bromide to the C=C bond | -81 |
| C=CCSCc1ccccc1 + hydrogen chloride, Cl → CC(Cl)CSCc1ccccc1 | addition of hydrogen chloride to the C=C bond | -67 |
| C=CCSCc1ccccc1 + nitric acid, O[N+](=O)[O-] → C=CCSCc1cccc([N+](=O)[O-])c1 + water, O | nitration of the aromatic ring with nitric acid | -129 |
| CC#CCSCBr + hydrogen peroxide, OO → CC#CCS(=O)CBr + water, O | oxidation of the sulfur atom with hydrogen peroxide | -209 |
| CC#CCSCBr + ammonia, N → CC#CCSCN + hydrogen bromide, Br | exchange of bromine for amino | 14 |
| CC#CCSCBr + chlorine, ClCl → ClCC#CCSCBr + hydrogen chloride, Cl | chlorination of a saturated carbon | -101 |
| CC#CCSCBr + hydrogen chloride, Cl → CC#CCSCCl + hydrogen bromide, Br | exchange of bromine for chlorine | 11 |
| CC#CCSCC + hydrogen peroxide, OO → CC#CCS(=O)CC + water, O | oxidation of the sulfur atom with hydrogen peroxide | -222 |
| CC#CCSCC + methane, C → propyne, C#CC + CCSCC | exchange of groups with methane | 23 |
| CC#CCSCC + chlorine, ClCl → CC#CCSC(C)Cl + hydrogen chloride, Cl | chlorination of a saturated carbon | -128 |
| CC#CCSCC + hydrogen, [H][H] → CC=CCSCC | hydrogenation of the C#C bond to C=C | -169 |
| CC#CCSCc1ccc(C(F)(F)F)cc1 + chlorine, ClCl → CC#CCSCc1ccc(C(F)(F)F)c(Cl)c1 + hydrogen chloride, Cl | chlorination of the aromatic ring | -110 |
| CC#CCSCc1ccc(C(F)(F)F)cc1 + chlorine, ClCl → CC#CCSCc1ccc(C(F)(F)F)cc1Cl + hydrogen chloride, Cl | chlorination of the aromatic ring | -120 |
| CC#CCSCc1ccc(C(F)(F)F)cc1 + nitric acid, O[N+](=O)[O-] → CC#CCSCc1ccc(C(F)(F)F)c([N+](=O)[O-])c1 + water, O | nitration of the aromatic ring with nitric acid | -94 |
| CC#CCSCc1ccc(C(F)(F)F)cc1 + hydrogen peroxide, OO → CC#CCS(=O)Cc1ccc(C(F)(F)F)cc1 + water, O | oxidation of the sulfur atom with hydrogen peroxide | -222 |
| CC(=O)CCSCCN + hydrogen cyanide, C#N → CC(O)(C#N)CCSCCN | addition of hydrogen cyanide to the carbonyl group | -56 |
| CC(=O)CCSCCN + methanol, CO → COC(C)(O)CCSCCN | addition of methanol to the carbonyl group | -42 |
| CC(=O)CCSCCN + methane, C → acetone, CC(C)=O + CCSCCN | exchange of groups with methane | 14 |
| CC(=O)CCSCCN + hydrogen, [H][H] → CC(O)CCSCCN | hydrogenation of the C=O bond | -56 |